**Computed proton affinities (gas phase, 298.15 K, ±1.9 kJ/mol)**

C#CCC(C)CC(N)=O:

| ion formed | atom | proton affinity (kJ/mol) |
| --- | --- | --- |
| C#CCC(C)CC(N)=[OH+] | O | 892.5 |

NC(=O)N1CCCO1:

| ion formed | atom | proton affinity (kJ/mol) |
| --- | --- | --- |
| NC(=[OH+])N1CCCO1 | O | 899.8 |

OC(CF)C(O)CCl:

| ion formed | atom | proton affinity (kJ/mol) |
| --- | --- | --- |
| OC(CF)C([OH2+])CCl | O | 793.4 |
| OC(CCl)C([OH2+])CF | O | 792.5 |

CSC(=O)CCCl:

| ion formed | atom | proton affinity (kJ/mol) |
| --- | --- | --- |
| CSC(=[OH+])CCCl | O | 844.1 |
| C[SH+]C(=O)CCCl | S | 784.0 |